# Bond dissociation enthalpies (calculated, isolated molecules, 298.15 K, some bonds left out, ±0.5 kcal/mol)

## O=NCCC(F)(F)F

bond  radicals formed                         bond dissociation enthalpy (kcal/mol)
C-F   O=NCC[C](F)F + [F] (fluorine atom)      127.5
C-H   O=NC[CH]C(F)(F)F + [H] (hydrogen atom)  102.9
C-C   [CH2]CN=O + F[C](F)F                    99.3
C-H   O=N[CH]CC(F)(F)F + [H] (hydrogen atom)  70.8
C-C   [CH2]N=O + [CH2]C(F)(F)F                62.6
C-N   [N]=O + [CH2]CC(F)(F)F                  39.7

## CC(=O)Nc1coc(C(=O)O)n1

bond  radicals formed                                   bond dissociation enthalpy (kcal/mol)
C-H   CC(=O)Nc1[c]oc(C(=O)O)n1 + [H] (hydrogen atom)    123.9
C-N   CC([NH])=O + O=C(O)c1n[c]co1                      119.4
O-H   CC(=O)Nc1coc(C([O])=O)n1 + [H] (hydrogen atom)    111.1
C-O   CC(=O)Nc1coc([C]=O)n1 + [OH] (hydroxyl radical)   109.3
C-C   CC(=O)Nc1co[c]n1 + O=[C]O                         108.2
N-H   CC(=O)[N]c1coc(C(=O)O)n1 + [H] (hydrogen atom)    99.0
C-H   [CH2]C(=O)Nc1coc(C(=O)O)n1 + [H] (hydrogen atom)  98.3
C-C   [CH3] (methyl radical) + O=[C]Nc1coc(C(=O)O)n1    91.1
C-N   C[C]=O (acetyl radical) + [NH]c1coc(C(=O)O)n1     84.4

## OCC1CCCSCC1

bond  radicals formed                           bond dissociation enthalpy (kcal/mol)
O-H   [O]CC1CCCSCC1 + [H] (hydrogen atom)       104.9
C-H   OCC1[CH]CCSCC1 + [H] (hydrogen atom)      97.8
C-H   OCC1[CH]CSCCC1 + [H] (hydrogen atom)      97.0
C-H   OCC1C[CH]CSCC1 + [H] (hydrogen atom)      96.6
C-H   O[CH]C1CCCSCC1 + [H] (hydrogen atom)      95.4
C-O   [OH] (hydroxyl radical) + [CH2]C1CCCSCC1  94.8
C-H   OCC1CC[CH]SCC1 + [H] (hydrogen atom)      93.8
C-H   OC[C]1CCCSCC1 + [H] (hydrogen atom)       93.7
C-H   OCC1C[CH]SCCC1 + [H] (hydrogen atom)      91.9
C-C   [CH2]O + [CH]1CCCSCC1                     83.3

## CPC(F)F

bond  radicals formed                     bond dissociation enthalpy (kcal/mol)
C-F   CP[CH]F + [F] (fluorine atom)       113.6
C-H   [CH2]PC(F)F + [H] (hydrogen atom)   98.9
C-H   CP[C](F)F + [H] (hydrogen atom)     96.3
P-H   C[P]C(F)F + [H] (hydrogen atom)     81.5
C-P   [CH3] (methyl radical) + FC(F)[PH]  75.0
C-P   C[PH] + F[CH]F                      70.5

## C=Cc1cc(S)cc(C(C)=O)n1

bond  radicals formed                                   bond dissociation enthalpy (kcal/mol)
C-H   C=Cc1cc(S)[c]c(C(C)=O)n1 + [H] (hydrogen atom)    115.5
C-H   C=Cc1[c]c(S)cc(C(C)=O)n1 + [H] (hydrogen atom)    113.7
C-C   [CH]=C (vinyl radical) + CC(=O)c1cc(S)c[c]n1      113.3
C-H   [CH]=Cc1cc(S)cc(C(C)=O)n1 + [H] (hydrogen atom)   111.5
C-H   C=[C]c1cc(S)cc(C(C)=O)n1 + [H] (hydrogen atom)    106.6
C-H   [CH2]C(=O)c1cc(S)cc(C=C)n1 + [H] (hydrogen atom)  95.7
C-C   C=Cc1cc(S)c[c]n1 + C[C]=O (acetyl radical)        93.6
C-C   C=Cc1cc(S)cc([C]=O)n1 + [CH3] (methyl radical)    88.8
C-S   C=Cc1c[c]cc(C(C)=O)n1 + [SH] (sulfanyl radical)   88.1
S-H   C=Cc1cc([S])cc(C(C)=O)n1 + [H] (hydrogen atom)    84.9

## N#Cc1ccc(CCCBr)cc1

bond  radicals formed                              bond dissociation enthalpy (kcal/mol)
C-C   [C]#N + BrCCCc1cc[c]cc1                      134.2
C-H   N#Cc1[c]cc(CCCBr)cc1 + [H] (hydrogen atom)   114.4
C-H   N#Cc1c[c]c(CCCBr)cc1 + [H] (hydrogen atom)   113.1
C-C   N#Cc1cc[c]cc1 + [CH2]CCBr                    104.7
C-H   N#Cc1ccc(CC[CH]Br)cc1 + [H] (hydrogen atom)  99.1
C-H   N#Cc1ccc(C[CH]CBr)cc1 + [H] (hydrogen atom)  96.7
C-C   [CH2]Cc1ccc(C#N)cc1 + [CH2]Br                91.1
C-H   N#Cc1ccc([CH]CCBr)cc1 + [H] (hydrogen atom)  89.0
C-C   [CH2]c1ccc(C#N)cc1 + [CH2]CBr                75.7
C-Br  [CH2]CCc1ccc(C#N)cc1 + [Br] (bromine atom)   72.1

## C#CC=CC(=O)CCC

bond  radicals formed                             bond dissociation enthalpy (kcal/mol)
C-C   [C]#C + [CH]=CC(=O)CCC                      137.7
C-H   [C]#CC=CC(=O)CCC + [H] (hydrogen atom)      132.0
C-H   C#CC=[C]C(=O)CCC + [H] (hydrogen atom)      112.0
C-H   C#CC=CC(=O)CC[CH2] + [H] (hydrogen atom)    101.4
C-H   C#C[C]=CC(=O)CCC + [H] (hydrogen atom)      100.2
C-H   C#CC=CC(=O)C[CH]C + [H] (hydrogen atom)     98.7
C-C   [CH]=CC#C + CCC[C]=O                        97.9
C-H   C#CC=CC(=O)[CH]CC + [H] (hydrogen atom)     91.0
C-C   C#CC=CC(=O)C[CH2] + [CH3] (methyl radical)  89.4
C-C   C#CC=C[C]=O + [CH2]CC                       84.3
C-C   C#CC=CC([CH2])=O + [CH2]C (ethyl radical)   84.2

## COOCC(=O)CNC(C)=O

bond  radicals formed                              bond dissociation enthalpy (kcal/mol)
N-H   COOCC(=O)C[N]C(C)=O + [H] (hydrogen atom)    109.0
C-H   [CH2]C(=O)NCC(=O)COOC + [H] (hydrogen atom)  98.5
C-N   COOCC(=O)C[NH] + C[C]=O (acetyl radical)     97.5
C-N   [CH2]C(=O)COOC + CC([NH])=O                  90.8
C-C   COOCC(=O)CN[C]=O + [CH3] (methyl radical)    89.1
C-H   COOCC(=O)[CH]NC(C)=O + [H] (hydrogen atom)   80.9
C-C   COOC[C]=O + [CH2]NC(C)=O                     79.3
C-O   [CH3] (methyl radical) + CC(=O)NCC(=O)CO[O]  70.3
C-O   CO[O] + [CH2]C(=O)CNC(C)=O                   61.6
O-O   C[O] (methoxy radical) + CC(=O)NCC(=O)C[O]   39.7